Relaxed molecules: calculated positions (nm); atoms in the order of the SMILES, hydrogens last

Positions:
C1 0.0030 -0.0314 -0.1912
C2 -0.0345 0.0314 -0.0603
C3 -0.1437 0.1083 -0.0451
Cl4 -0.2487 0.1500 -0.1765
N5 0.0549 0.0099 0.0455
C6 0.0215 0.0716 0.1720
C7 0.1006 -0.1271 0.0624
H8 -0.0243 -0.1369 -0.1938
H9 0.1105 -0.0235 -0.2068
H10 -0.0483 0.0182 -0.2729
H11 -0.1738 0.1531 0.0478
H12 0.1030 0.0539 0.2417
H13 0.0100 0.1790 0.1590
H14 -0.0710 0.0314 0.2157
H15 0.1821 -0.1280 0.1344
H16 0.1379 -0.1671 -0.0314
H17 0.0209 -0.1931 0.0992

SMILES: C/C(=C\Cl)N(C)C

Positions:
C1 0.3188 0.0760 0.3517
O2 0.2109 0.1611 0.3183
C3 0.1412 0.1306 0.2055
C4 0.1706 0.0241 0.1210
C5 0.0922 0.0029 0.0077
C6 -0.0157 0.0852 -0.0236
C7 -0.0965 0.0630 -0.1459
C8 -0.1222 0.1835 -0.2320
C9 -0.1442 -0.0575 -0.1810
C10 -0.1351 -0.1830 -0.1044
C11 -0.2372 -0.2907 -0.1312
C12 -0.0957 -0.3098 -0.1766
C13 -0.0423 0.1925 0.0625
C14 0.0341 0.2148 0.1756
H15 0.3610 0.1161 0.4433
H16 0.3950 0.0762 0.2735
H17 0.2847 -0.0261 0.3688
H18 0.2536 -0.0420 0.1410
H19 0.1168 -0.0790 -0.0586
H20 -0.0283 0.2309 -0.2613
H21 -0.1805 0.2587 -0.1787
H22 -0.1771 0.1561 -0.3219
H23 -0.1981 -0.0645 -0.2751
H24 -0.1009 -0.1742 -0.0024
H25 -0.2720 -0.3489 -0.0473
H26 -0.3118 -0.2699 -0.2065
H27 -0.0342 -0.3809 -0.1235
H28 -0.0751 -0.3016 -0.2824
H29 -0.1249 0.2590 0.0414
H30 0.0128 0.2971 0.2424

SMILES: COc1ccc(/C(C)=C\C2CC2)cc1

Positions:
C1 -0.2663 -0.0731 -0.0055
C2 -0.1623 -0.0235 0.0609
C3 -0.0214 -0.0709 0.0415
N4 0.0689 0.0410 0.0197
C5 0.0426 0.1263 -0.0859
C6 0.1344 0.1949 -0.1556
S7 0.3058 0.1856 -0.1154
C8 0.0263 -0.1422 0.1665
F9 0.1562 -0.1796 0.1505
F10 -0.0456 -0.2551 0.1853
H11 -0.2535 -0.1506 -0.0798
H12 -0.3666 -0.0377 0.0131
H13 -0.1760 0.0549 0.1346
H14 -0.0185 -0.1446 -0.0397
H15 0.1667 0.0152 0.0249
H16 -0.0624 0.1402 -0.1086
H17 0.1030 0.2653 -0.2311
H18 0.3489 0.1348 -0.2316
H19 0.0199 -0.0807 0.2561

SMILES: C=C[C@@H](N/C=C\S)C(F)F